Distorted molecules, calculated positions (Å) and forces (kJ/mol/Å, ±0.9). Atoms in the order of the SMILES, hydrogens last

CC(=O)/C=C/[C@H](O)CC#N:

Energy above the relaxed shape: 89.3 kJ/mol

atom x y z Fx Fy Fz
C1 -2.519 -2.385 1.003 283.3 318.8 150.2
C2 -1.939 -1.370 -0.031 -136.1 -291.9 -148.7
O3 -2.565 -1.231 -1.074 41.6 78.6 45.5
C4 -0.596 -0.852 0.210 -87.0 -46.0 166.0
C5 0.015 -0.035 -0.590 -97.9 61.8 -541.4
C6 1.330 0.592 -0.524 43.5 -48.8 107.1
O7 1.853 0.253 0.738 36.8 -20.0 -0.4
C8 1.166 2.059 -0.610 -101.6 242.6 4.5
C9 2.426 2.775 -0.464 20.4 -47.1 30.1
N10 3.484 3.174 -0.229 20.6 25.1 -9.7
H11 -2.561 -1.670 1.887 -45.3 -125.2 -37.2
H12 -1.867 -3.211 1.286 23.3 23.4 -21.6
H13 -3.437 -2.728 0.708 -216.0 -56.7 -66.8
H14 -0.215 -1.174 1.143 73.0 4.7 75.4
H15 -0.493 0.108 -1.677 78.7 -7.9 259.6
H16 1.998 0.344 -1.341 5.0 -78.5 -22.5
H17 2.741 0.598 0.774 43.4 9.8 24.9
H18 0.702 2.412 -1.539 -1.0 -36.6 6.3
H19 0.508 2.392 0.208 15.4 -6.0 -21.2

CP(C)C(=O)C(=O)C(N)=O:

Energy above the relaxed shape: 232.0 kJ/mol

atom x y z Fx Fy Fz
C1 1.050 -0.917 -1.263 1.5 -2.5 0.6
P2 1.136 0.919 -1.185 0.0 -4.5 3.1
C3 2.560 1.182 -0.066 -0.2 2.8 0.1
C4 -0.184 1.198 0.072 -2.0 4.5 13.0
O5 -0.129 2.034 0.948 -1.7 -2.3 -7.0
C6 -1.487 0.411 -0.057 76.4 -30.0 46.2
O7 -2.277 0.603 -0.950 -17.8 -18.2 19.8
C8 -1.714 -0.645 1.025 438.2 -227.1 354.1
N9 -2.985 -1.072 1.101 168.1 -0.8 38.6
O10 -0.491 -1.159 1.883 -655.4 270.5 -462.3
H11 0.155 -1.220 -1.806 -0.2 -0.3 0.1
H12 1.910 -1.266 -1.833 0.8 0.3 -2.3
H13 1.056 -1.378 -0.276 -1.9 2.7 0.1
H14 3.481 0.995 -0.615 -0.4 0.3 -1.4
H15 2.555 2.220 0.261 0.1 -1.1 0.0
H16 2.513 0.533 0.807 -2.4 -1.1 0.6
H17 -3.219 -1.821 1.725 -2.2 -5.6 8.9
H18 -3.652 -0.739 0.427 -1.1 12.6 -12.3

C[C@H](C(=O)O)C1CCC1:

Energy above the relaxed shape: 199.0 kJ/mol

atom x y z Fx Fy Fz
C1 -0.199 1.751 -1.252 -156.5 -116.3 -95.6
C2 0.600 0.594 -0.534 -619.2 -181.1 -397.5
C3 1.385 -0.114 -1.552 106.4 -408.7 -192.2
O4 1.127 -1.265 -2.057 104.9 465.6 168.4
O5 2.584 0.560 -1.856 -526.3 335.5 516.7
C6 -0.421 -0.330 0.192 -17.0 -127.8 -244.2
C7 0.175 -1.428 1.107 -244.9 -179.6 -97.6
C8 -1.093 -1.265 2.000 209.3 351.1 29.6
C9 -1.307 0.221 1.326 551.7 -253.7 163.3
H10 -0.937 1.331 -2.092 149.8 62.9 188.5
H11 -0.819 2.312 -0.514 56.2 -40.1 -54.3
H12 0.475 2.407 -1.776 23.4 41.3 0.2
H13 1.191 0.998 0.099 398.0 266.0 421.9
H14 2.965 0.043 -2.424 360.2 -444.7 -511.8
H15 -1.103 -0.866 -0.619 134.9 112.2 146.2
H16 0.320 -2.484 0.720 -12.1 133.8 6.9
H17 1.063 -1.141 1.562 148.0 72.4 100.8
H18 -0.949 -1.242 3.075 -17.2 -27.7 4.8
H19 -1.888 -1.822 1.685 -179.0 -176.3 -57.3
H20 -0.705 0.970 1.880 -66.9 -26.3 -10.0
H21 -2.234 0.487 1.125 -403.7 141.4 -87.0

Fc1ccc(C2=C[C@H]2OC(F)(F)F)cc1:

Energy above the relaxed shape: 677.7 kJ/mol

atom x y z Fx Fy Fz
F1 2.634 3.394 -1.710 -184.5 -136.9 27.1
C2 1.828 2.158 -1.331 560.3 679.6 -149.6
C3 2.756 1.229 -1.193 -16.1 -666.1 70.8
C4 2.164 -0.040 -0.747 7.2 346.5 -9.7
C5 0.839 -0.034 -0.417 -320.6 -96.1 -21.7
C6 -0.010 -1.223 0.101 287.3 55.8 -64.9
C7 0.131 -2.511 0.306 -257.0 55.1 116.2
C8 -1.293 -1.803 0.557 288.1 -101.5 -206.8
O9 -1.683 -1.562 1.961 1154.4 -830.0 -505.3
C10 -2.576 -0.896 2.104 -1016.8 602.9 -1200.5
F11 -2.540 0.506 1.069 50.5 -206.7 268.5
F12 -2.759 -0.660 3.200 -451.0 415.4 1092.7
F13 -3.818 -1.365 1.193 201.0 55.5 300.0
C14 0.060 1.080 -0.711 -359.3 123.2 279.0
C15 0.601 2.385 -0.922 -329.1 -276.1 -56.4
H16 3.806 1.125 -1.479 -58.9 110.9 5.4
H17 2.705 -0.825 -0.413 204.0 -231.7 39.3
H18 0.640 -3.464 0.463 -25.3 60.5 -32.4
H19 -2.090 -1.857 -0.207 4.0 -16.6 143.2
H20 -1.064 0.943 -0.351 226.6 64.7 -102.9
H21 -0.003 3.274 -1.042 35.1 -8.4 8.0

CSC[C@H](C)OC(=O)CCCO:

Energy above the relaxed shape: 207.9 kJ/mol

atom x y z Fx Fy Fz
C1 -0.911 -0.088 2.608 230.7 135.1 305.5
S2 -1.830 -0.477 1.242 -131.6 0.9 -184.8
C3 -1.970 1.165 0.532 -4.4 46.1 -54.2
C4 -0.544 1.760 -0.024 -778.9 254.0 27.8
C5 -0.966 3.155 -0.616 226.3 -417.2 -229.7
O6 -0.178 0.962 -1.004 317.3 -276.9 -181.3
C7 0.962 0.150 -0.685 -457.6 -22.7 -662.6
O8 1.526 0.270 0.286 352.2 61.7 571.9
C9 1.228 -0.828 -1.823 94.6 73.4 166.2
C10 0.755 -2.205 -1.468 285.4 -149.7 125.7
C11 1.235 -2.694 0.007 -109.3 79.5 -196.3
O12 2.574 -2.405 0.237 89.7 104.8 47.2
H13 0.172 0.293 2.370 -174.0 -111.0 50.6
H14 -1.341 0.695 3.311 11.4 -63.9 -105.7
H15 -0.958 -1.002 3.233 76.4 38.6 -28.0
H16 -2.489 1.852 1.240 69.1 -35.7 -15.1
H17 -2.716 1.054 -0.290 85.1 12.7 16.6
H18 0.016 1.872 0.808 246.9 15.3 205.8
H19 -1.320 3.816 0.023 -142.9 281.4 303.3
H20 -0.081 3.457 -1.084 148.2 120.9 -40.2
H21 -1.604 3.058 -1.466 -91.2 -49.5 -24.7
H22 2.311 -0.827 -1.911 11.2 -8.8 -19.2
H23 0.798 -0.455 -2.707 -54.0 35.3 -105.2
H24 1.217 -2.924 -2.187 -64.7 49.9 38.6
H25 -0.275 -2.241 -1.464 -223.2 -32.2 -24.7
H26 0.553 -2.222 0.730 26.3 -27.8 0.9
H27 1.112 -3.780 -0.013 5.6 20.4 35.7
H28 2.688 -1.438 0.427 -44.7 -134.7 -24.2

C=C[C@H](S/C=C\CC(C)=O)c1ccco1:

Energy above the relaxed shape: 47.8 kJ/mol

atom x y z Fx Fy Fz
C1 -0.814 -0.316 3.691 -57.9 127.0 -149.9
C2 -0.920 -0.078 2.370 30.7 -128.6 77.8
C3 -0.605 -1.135 1.318 28.3 226.6 59.4
S4 0.843 -0.559 0.342 59.4 -0.2 -11.8
C5 0.176 0.775 -0.587 -316.7 -284.7 30.7
C6 0.792 1.845 -0.967 280.6 103.9 89.8
C7 2.231 2.179 -0.581 -37.1 -128.5 -39.6
C8 3.136 1.829 -1.763 9.9 55.2 -8.6
C9 3.470 0.361 -1.947 193.9 78.0 21.6
O10 3.541 2.705 -2.509 -16.4 -66.1 35.1
C11 -1.747 -1.396 0.474 20.5 -163.4 -71.8
C12 -2.967 -0.890 0.379 -220.9 152.8 -30.5
C13 -3.692 -1.587 -0.677 163.0 -60.7 74.2
C14 -2.787 -2.535 -1.071 -111.3 -49.8 -107.5
O15 -1.625 -2.445 -0.415 46.6 23.7 35.7
H16 -0.559 -1.245 4.089 48.4 -136.1 40.6
H17 -1.054 0.455 4.390 -4.3 35.2 28.6
H18 -1.234 0.880 2.025 -10.2 55.1 -28.4
H19 -0.243 -1.994 1.821 33.6 -100.5 29.0
H20 -0.892 0.557 -0.924 138.8 47.0 43.7
H21 0.293 2.545 -1.542 -85.1 117.7 -114.7
H22 2.338 3.207 -0.348 8.4 94.0 4.6
H23 2.535 1.580 0.287 -16.8 4.6 -14.4
H24 4.133 0.267 -2.827 -43.2 -4.2 43.6
H25 2.598 -0.222 -2.061 -97.1 -65.7 -9.1
H26 4.026 -0.002 -1.044 -51.4 25.6 -66.1
H27 -3.346 -0.038 0.944 16.3 -40.1 -13.6
H28 -4.699 -1.479 -1.014 -18.9 15.5 -5.0
H29 -2.855 -3.348 -1.813 9.0 66.7 56.7